**Geometry and vibrations, computed (gas phase, Å, at the energy minimum)**

O=[N+]([O-])N[C@H]1C[C@@H](Cc2ccccc2)CO1, C11H14N2O3

Frequencies (harmonic, cm-1): 17, 28, 42, 60, 84, 95, 163, 200, 209, 238, 349, 383, 410, 410, 466, 487, 569, 590, 618, 629, 653, 698, 712, 767, 781, 806, 830, 858, 867, 885, 928, 931, 941, 988, 1006, 1006, 1019, 1027, 1050, 1074, 1074, 1101, 1116, 1142, 1150, 1174, 1199, 1207, 1225, 1234, 1274, 1282, 1324, 1327, 1345, 1353, 1363, 1374, 1378, 1386, 1413, 1460, 1487, 1492, 1498, 1528, 1534, 1633, 1654, 1676, 2981, 3028, 3037, 3050, 3078, 3125, 3131, 3146, 3167, 3169, 3187, 3197, 3209, 3551
Zero-point energy: 154.9 kcal/mol
Entropy at 298.15 K (vibrations below 60 cm^-1 counted as 60): 502.4 J/(mol K)
Rotational constants (GHz): 1.727, 0.195, 0.191

30
C11H14N2O3
O 1.1937 1.5987 1.3258
H 1.1421 -2.7546 -3.9177
O 0.2870 3.7606 4.3184
N 0.2454 1.7009 3.5065
H -0.6458 2.0673 3.1965
C 0.2078 -2.0572 -2.1192
H 0.7480 -2.7492 -1.4848
C -0.8997 -1.1416 -0.0535
C -1.4010 -0.2979 -2.3801
O 2.1583 2.6672 4.1423
H 1.1877 -0.9217 0.4157
H 0.3994 -1.2137 2.7054
C -0.2630 -1.1793 -4.3127
H -0.0906 -1.1810 -5.3794
C 0.2445 -0.4231 0.6524
C -1.1811 -0.2984 -3.7544
C -0.7091 -1.1743 -1.5466
H 1.9054 0.6349 2.9694
H -0.9752 -2.1603 0.3323
C 0.3839 1.0470 0.2900
C 0.4308 -2.0618 -3.4905
C 0.0885 -0.3222 2.1671
H -1.8388 -0.6369 0.1874
N 0.9602 2.7946 4.0074
H -2.1206 0.3884 -1.9516
H -0.9577 -0.1276 2.4172
H -1.7271 0.3878 -4.3862
H 0.8819 1.2304 -0.6578
C 0.9466 0.8920 2.5315
H -0.6014 1.5311 0.2691

CC(C)(C)c1ccc2nc(C(=O)O)[nH]c2c1, C12H14N2O2

Frequencies (harmonic, cm-1): 42, 61, 101, 112, 128, 204, 224, 250, 269, 273, 274, 328, 336, 364, 380, 397, 423, 460, 469, 532, 546, 572, 629, 646, 665, 678, 718, 736, 780, 798, 838, 838, 867, 875, 946, 952, 957, 962, 978, 1006, 1048, 1054, 1108, 1153, 1171, 1221, 1245, 1246, 1260, 1291, 1315, 1341, 1370, 1385, 1401, 1403, 1431, 1475, 1488, 1491, 1496, 1499, 1511, 1514, 1525, 1534, 1568, 1620, 1676, 1834, 3029, 3030, 3034, 3105, 3106, 3108, 3112, 3117, 3120, 3190, 3211, 3214, 3660, 3671
Zero-point energy: 154.4 kcal/mol
Entropy at 298.15 K (vibrations below 60 cm^-1 counted as 60): 492.9 J/(mol K)
Rotational constants (GHz): 1.614, 0.243, 0.222

30
C12H14N2O2
C 0.4095 -0.8891 -1.8922
O 4.3767 3.3980 -1.4644
H 2.4298 2.5478 0.1491
H -2.4818 -0.2970 3.2202
N 2.3238 0.6689 -2.4217
C -1.7190 -0.8431 1.2879
H -1.8739 1.0785 2.3040
C 1.1910 0.8884 -0.4494
H 0.4692 -1.4587 -2.8079
H 0.1916 1.1820 1.4388
C 2.8124 1.6531 -1.7077
O 4.4350 2.1677 -3.3316
H -0.7444 -0.0507 3.0687
C 0.2376 0.6025 0.5296
C 3.9458 2.4996 -2.1363
N 2.1834 1.8385 -0.5186
H -3.2693 0.3275 0.3156
C 1.2937 0.1663 -1.6484
C -1.6949 0.0291 2.5402
C -0.6385 -0.4444 0.2878
C -1.5052 -2.3001 1.7141
H -1.2215 -1.9854 -1.1052
C -0.5330 -1.1717 -0.9262
H -1.5687 -2.9809 0.8665
H -0.5266 -2.4266 2.1774
H -3.8775 -0.9795 1.3402
C -3.0967 -0.7018 0.6308
H -3.1929 -1.3436 -0.2436
H -2.2682 -2.5912 2.4374
H 3.9126 1.4160 -3.6551

Cc1ccc(/C=C/C=N\[C@H]2CO2)cc1, C12H13NO

Frequencies (harmonic, cm-1): 11, 27, 42, 59, 72, 128, 170, 191, 273, 299, 305, 361, 379, 413, 472, 502, 555, 572, 650, 718, 721, 772, 799, 819, 848, 851, 867, 878, 960, 964, 975, 987, 1007, 1008, 1038, 1064, 1079, 1116, 1132, 1150, 1159, 1174, 1203, 1240, 1243, 1282, 1297, 1330, 1334, 1350, 1401, 1418, 1435, 1449, 1494, 1502, 1527, 1553, 1614, 1660, 1666, 1690, 3040, 3094, 3105, 3114, 3128, 3133, 3146, 3169, 3172, 3186, 3194, 3213, 3236
Zero-point energy: 138.9 kcal/mol
Entropy at 298.15 K (vibrations below 60 cm^-1 counted as 60): 489.5 J/(mol K)
Rotational constants (GHz): 2.042, 0.254, 0.229

27
C12H13NO
O -2.3049 3.0144 -0.8374
H 5.1893 -1.1407 0.1530
C 3.1011 -1.6288 0.0351
C -3.4026 3.7771 -0.3073
H -3.3951 3.8852 0.7696
C 2.5656 -0.4546 -0.5056
H 0.8525 0.7894 -0.7648
H 3.2102 0.2145 -1.0612
H 4.8292 -2.8481 0.4124
H -3.5529 -0.2880 1.0175
H -4.0496 2.3621 -1.8504
C -1.0419 -0.6813 0.5829
C -1.7268 0.3598 0.0763
C 2.2519 -2.4664 0.7507
N -3.9909 1.3690 -0.0188
C 0.3740 -0.9754 0.3788
H -3.6695 4.6549 -0.8808
H 4.7659 -2.1644 -1.2111
H -1.2567 1.1000 -0.5509
H 2.6418 -3.3789 1.1823
C 0.9097 -2.1445 0.9209
C -3.1468 0.4929 0.3753
H 0.2660 -2.8090 1.4832
H -1.5793 -1.3887 1.2085
C 4.5511 -1.9662 -0.1609
C -3.6220 2.4459 -0.8577
C 1.2307 -0.1300 -0.3396

Cc1ccc(/C=C\C=N/[C@H]2CO2)cc1, C12H13NO

Frequencies (harmonic, cm-1): 23, 27, 42, 52, 94, 124, 172, 222, 277, 297, 338, 354, 415, 437, 459, 498, 579, 630, 655, 714, 736, 754, 776, 809, 835, 847, 856, 863, 967, 973, 979, 991, 1003, 1009, 1040, 1065, 1073, 1104, 1119, 1134, 1153, 1172, 1203, 1213, 1245, 1257, 1289, 1325, 1344, 1387, 1416, 1418, 1434, 1460, 1495, 1501, 1527, 1551, 1610, 1647, 1663, 1689, 3040, 3106, 3114, 3129, 3129, 3142, 3150, 3168, 3174, 3185, 3194, 3212, 3218
Zero-point energy: 139.1 kcal/mol
Entropy at 298.15 K (vibrations below 60 cm^-1 counted as 60): 483.8 J/(mol K)
Rotational constants (GHz): 2.118, 0.271, 0.253

27
C12H13NO
H -1.7544 -0.8278 5.0931
H -1.2089 0.5519 -0.1111
H 2.3643 1.2936 0.3440
C -0.7854 0.1880 0.8150
C 1.4573 0.5033 -1.3528
C 1.1032 -0.1715 2.2478
H 2.1697 -0.1219 2.4253
C 0.2604 -0.6412 3.2428
C 0.8590 0.2572 -4.2096
H 0.6762 -0.9541 4.1921
H -1.9578 -2.3201 4.1860
C -2.0259 -1.2338 4.1196
C 0.4967 -0.4013 -1.9833
C 0.1098 1.3369 -4.8376
H 1.5951 -0.2760 -4.8012
H 0.2890 1.5953 -5.8728
H -2.6962 -0.2917 1.6523
C 1.5274 0.7103 -0.0241
N 0.2499 -0.5630 -3.2282
C -1.6270 -0.2766 1.8198
H -0.8704 1.5711 -4.4424
C 0.5977 0.2288 1.0053
O 1.1971 1.6234 -3.9413
H 2.1922 0.9744 -1.9872
H -0.0352 -1.0711 -1.3134
H -3.0638 -0.9759 3.9191
C -1.1202 -0.7082 3.0429

CC(=O)/C=N/OC(=O)C[S@](C)=O, C6H9NO4S

Frequencies (harmonic, cm-1): 22, 33, 46, 79, 96, 109, 145, 164, 203, 232, 266, 286, 323, 339, 404, 423, 528, 559, 569, 587, 688, 712, 786, 831, 870, 938, 956, 960, 980, 999, 1036, 1055, 1097, 1146, 1206, 1260, 1280, 1342, 1343, 1408, 1449, 1456, 1469, 1470, 1477, 1656, 1758, 1829, 3048, 3058, 3092, 3130, 3153, 3159, 3166, 3167, 3174
Zero-point energy: 95.8 kcal/mol
Entropy at 298.15 K (vibrations below 60 cm^-1 counted as 60): 495.9 J/(mol K)
Rotational constants (GHz): 1.921, 0.335, 0.315

21
C6H9NO4S
C -0.0924 -1.9643 1.6457
C -0.6288 0.2252 -2.2535
O -0.7519 1.2093 -4.3539
H -2.3309 2.5107 -2.0561
N -0.7929 0.3967 -1.0013
H -0.2930 -0.7090 -2.6917
C -0.4428 -0.6451 1.0225
H -0.5689 -2.0581 2.6188
H 1.3559 -1.0756 4.0104
O -0.6034 0.3825 1.6098
H -0.3608 -2.7946 0.9984
O 2.3572 -1.6224 0.6453
H -1.4800 3.4062 -3.3440
C -1.3767 2.6651 -2.5584
H 2.9602 -0.7355 3.3087
C 1.8942 -0.7984 3.1055
C -0.9099 1.3752 -3.1633
H -0.6729 3.0017 -1.7992
H 1.5221 0.1394 2.7010
O -0.5026 -0.8053 -0.3323
S 1.7181 -2.1035 1.8877